**Effects of one substituent (computed, isolated molecules, 298.15 K, ±2 kJ/mol)**

Bond dissociation enthalpy:

| substituent | molecule | product | bond dissociation enthalpy (kJ/mol) |
| --- | --- | --- | --- |
| tert-butyl | CC(C)(C)c1cccc(-c2ccccc2)c1 | CC(C)(C)c1c[c]cc(-c2ccccc2)c1 + [H] | 470 |
| methoxy | COc1cccc(-c2ccccc2)c1 | COc1c[c]cc(-c2ccccc2)c1 + [H] | 471 |
| methyl | Cc1cccc(-c2ccccc2)c1 | Cc1c[c]cc(-c2ccccc2)c1 + [H] | 471 |
| cyclopropyl | c1ccc(-c2cccc(C3CC3)c2)cc1 | [c]1cc(-c2ccccc2)cc(C2CC2)c1 + [H] | 471 |
| phenyl | c1ccc(-c2cccc(-c3ccccc3)c2)cc1 | [c]1cc(-c2ccccc2)cc(-c2ccccc2)c1 + [H] | 471 |
| H | biphenyl (c1ccc(-c2ccccc2)cc1) | [c]1cccc(-c2ccccc2)c1 + [H] | 471 |
| chloromethyl | ClCc1cccc(-c2ccccc2)c1 | ClCc1c[c]cc(-c2ccccc2)c1 + [H] | 472 |
| formyl | O=Cc1cccc(-c2ccccc2)c1 | O=Cc1c[c]cc(-c2ccccc2)c1 + [H] | 472 |
| methoxycarbonyl | COC(=O)c1cccc(-c2ccccc2)c1 | COC(=O)c1c[c]cc(-c2ccccc2)c1 + [H] | 472 |
| fluoro | Fc1cccc(-c2ccccc2)c1 | Fc1c[c]cc(-c2ccccc2)c1 + [H] | 473 |
| cyano | N#Cc1cccc(-c2ccccc2)c1 | N#Cc1c[c]cc(-c2ccccc2)c1 + [H] | 474 |

| substituent | molecule | product | bond dissociation enthalpy (kJ/mol) |
| --- | --- | --- | --- |
| 4-pyridyl | NC(=O)COC(=S)Cc1ccncc1 | NC(=O)CO[C]=S + [CH2]c1ccncc1 | 331 |
| 4-aminophenyl | NC(=O)COC(=S)Cc1ccc(N)cc1 | NC(=O)CO[C]=S + [CH2]c1ccc(N)cc1 | 332 |
| 4-methoxyphenyl | COc1ccc(CC(=S)OCC(N)=O)cc1 | [CH2]c1ccc(OC)cc1 + NC(=O)CO[C]=S | 333 |
| methoxy | COCC(=S)OCC(N)=O | [CH2]OC + NC(=O)CO[C]=S | 356 |
| bromo | NC(=O)COC(=S)CBr | NC(=O)CO[C]=S + [CH2]Br | 367 |
| carbamoyl | NC(=O)COC(=S)CC(N)=O | NC(=O)CO[C]=S + [CH2]C(N)=O | 373 |
| H | CC(=S)OCC(N)=O | [CH3] + NC(=O)CO[C]=S | 380 |

Proton affinity:

| substituent | molecule | product | proton affinity (kJ/mol) |
| --- | --- | --- | --- |
| methylsulfonyl | CC(=O)Nc1ncccc1S(C)(=O)=O | CC(=O)Nc1[nH+]cccc1S(C)(=O)=O | 957 |
| acetoxy | CC(=O)Nc1ncccc1OC(C)=O | CC(=O)Nc1[nH+]cccc1OC(C)=O | 972 |
| acetamido | CC(=O)Nc1cccnc1NC(C)=O | CC(=O)Nc1ccc[nH+]c1NC(C)=O | 973 |
| methylthio | CSc1cccnc1NC(C)=O | CSc1ccc[nH+]c1NC(C)=O | 982 |
| vinyl | C=Cc1cccnc1NC(C)=O | C=Cc1ccc[nH+]c1NC(C)=O | 982 |
| acetyl | CC(=O)Nc1ncccc1C(C)=O | CC(=O)Nc1[nH+]cccc1C(C)=O | 982 |
| methyl | CC(=O)Nc1ncccc1C | CC(=O)Nc1[nH+]cccc1C | 984 |
| methoxycarbonyl | COC(=O)c1cccnc1NC(C)=O | COC(=O)c1ccc[nH+]c1NC(C)=O | 986 |
| methoxy | COc1cccnc1NC(C)=O | COc1ccc[nH+]c1NC(C)=O | 990 |
| dimethylamino | CC(=O)Nc1ncccc1N(C)C | CC(=O)Nc1[nH+]cccc1N(C)C | 995 |
| benzyl | CC(=O)Nc1ncccc1Cc1ccccc1 | CC(=O)Nc1[nH+]cccc1Cc1ccccc1 | 997 |
| tert-butyl | CC(=O)Nc1ncccc1C(C)(C)C | CC(=O)Nc1[nH+]cccc1C(C)(C)C | 998 |